Calculated conformers of C[S@@](=O)c1ccc(C2CCC2)cc1 (gas phase, atoms numbered as in the SMILES, hydrogens last, ±0.1 kcal/mol):

conformer	shape	energy above the lowest (kcal/mol)
1	C1-S2-C4-C5 -105°; C6-C7-C8-C9 128°	0.00
2	C1-S2-C4-C5 79°; C6-C7-C8-C9 -144°	0.08
3	C1-S2-C4-C5 78°; C6-C7-C8-C9 166°	1.52
4	C1-S2-C4-C5 79°; C6-C7-C8-C9 -18°	1.52